# Computed conformers of O=C(Nc1ccccc1)[C@H]1CS[C@H]2CCC[C@H]2C1 (isolated molecules, atoms numbered as in the SMILES, hydrogens last, machine-learned potential, ±0.4 kJ/mol)

conformer	shape	relative energy (kJ/mol)
1	O1-C2-N3-C4 -3°; C2-N3-C4-C5 7°; O1-C2-C10-C11 -43°; C2 on C10 equatorial; C14 on C13 axial; C16 on C17 equatorial	0.0
2	O1-C2-N3-C4 2°; C2-N3-C4-C5 -1°; O1-C2-C10-C11 127°	4.5
3	O1-C2-N3-C4 1°; C2-N3-C4-C5 -4°; O1-C2-C10-C11 125°	4.7
4	O1-C2-N3-C4 -1°; C2-N3-C4-C5 -1°; O1-C2-C10-C11 -46°	11.8
5	O1-C2-N3-C4 -2°; C2-N3-C4-C5 -175°; O1-C2-C10-C11 101°	15.0